# Proton affinities of C#CCOS(=O)(=O)O, computed (isolated molecules, 298.15 K, ±1.9 kJ/mol)

| ion formed | atom | proton affinity (kJ/mol) |
| --- | --- | --- |
| C#CCOS(=O)(O)=[OH+] | O | 750 |
| C#CCOS(=O)(=O)[OH2+] | O | 696 |
| C#CC[OH+]S(=O)(=O)O | O | 694 |